**Conformers, calculated (gas phase, atoms numbered as in the SMILES, hydrogens last, ±0.1 kcal/mol)**

**C[C@]1(C(N)=O)CCC[C@@](O)(S(=O)(=O)CS(N)(=O)=O)O[C@@H]1Br**

conformer,shape,ΔE (kcal/mol)
1,C1-C2-C3-N4 -6°; C2-C3-N4-H25 174°; C8-C9-O10-H33 -165°; C8-C9-S11-O12 -37°; C9-S11-C14-S15 -59°; hydrogen bond O10-H···O18 1.81 Å,0.00
2,C1-C2-C3-N4 157°; C2-C3-N4-H25 -33°; C8-C9-O10-H33 178°; C8-C9-S11-O12 -77°; C9-S11-C14-S15 79°; hydrogen bond O10-H···O18 1.79 Å; hydrogen bond N16-H···O12 2.14 Å,1.63
3,C1-C2-C3-N4 -2°; C2-C3-N4-H25 17°; C8-C9-O10-H33 164°; C8-C9-S11-O12 -151°; C9-S11-C14-S15 -87°; hydrogen bond O10-H···O12 2.08 Å,4.14
4,C1-C2-C3-N4 80°; C2-C3-N4-H25 -17°; C8-C9-O10-H33 178°; C8-C9-S11-O12 -88°; C9-S11-C14-S15 77°; hydrogen bond O10-H···O18 1.83 Å; hydrogen bond N16-H···O12 2.13 Å,4.32

**CN(C)/C(=C/Cl)C1CC1**

conformer,shape,ΔE (kcal/mol)
1,C1-N2-C4-C5 127°; N2-C4-C7-C8 -31°,0.00
2,C1-N2-C4-C5 141°; N2-C4-C7-C8 149°,2.51

**CN(C)/C(=C\Cl)C1CC1**

conformer,shape,ΔE (kcal/mol)
1,C1-N2-C4-C5 68°; N2-C4-C7-C8 74°,0.00
2,C1-N2-C4-C5 -137°; N2-C4-C7-C8 55°,0.18

**C=C/C=C(/Oc1ccccc1)C(=O)C=O**

conformer,shape,ΔE (kcal/mol)
1,C1-C2-C3-C4 -180°; C3-C4-O5-C6 135°; C4-O5-C6-C7 -29°; C3-C4-C12-O13 -29°; C4-C12-C14-O15 -33°,0.00
2,C1-C2-C3-C4 -179°; C3-C4-O5-C6 -32°; C4-O5-C6-C7 123°; C3-C4-C12-O13 -34°; C4-C12-C14-O15 -36°,0.71

**C=C/C=C(\Oc1ccccc1)C(=O)C=O**

conformer,shape,ΔE (kcal/mol)
1,C1-C2-C3-C4 -179°; C3-C4-O5-C6 -121°; C4-O5-C6-C7 27°; C3-C4-C12-O13 -169°; C4-C12-C14-O15 17°,0.00
2,C1-C2-C3-C4 178°; C3-C4-O5-C6 133°; C4-O5-C6-C7 153°; C3-C4-C12-O13 -22°; C4-C12-C14-O15 -33°,1.02
3,C1-C2-C3-C4 -180°; C3-C4-O5-C6 100°; C4-O5-C6-C7 172°; C3-C4-C12-O13 -5°; C4-C12-C14-O15 21°,2.49

**CC(=O)c1ncc(S[C@H](C)c2cccnn2)s1**

conformer,shape,ΔE (kcal/mol)
1,C1-C2-C4-N5 3°; C6-C7-S8-C9 -88°; C7-S8-C9-C10 74°; S8-C9-C11-C12 -72°,0.00
2,C1-C2-C4-N5 2°; C6-C7-S8-C9 -101°; C7-S8-C9-C10 178°; S8-C9-C11-C12 65°,0.28
3,C1-C2-C4-N5 -2°; C6-C7-S8-C9 -101°; C7-S8-C9-C10 176°; S8-C9-C11-C12 -101°,0.57
4,C1-C2-C4-N5 -2°; C6-C7-S8-C9 95°; C7-S8-C9-C10 76°; S8-C9-C11-C12 -73°,0.58